Acidities (calculated, gas phase, 298.15 K, ±0.02 eV)

**C=CCCCCC=O**

{"ion_formed": "C=CCCC[CH-]C=O", "atom": "C", "deprotonation_enthalpy_ev": 15.667}

**C=CCCCCCC(C)=O**

{"ion_formed": "C=CCCCC[CH-]C(C)=O", "atom": "C", "deprotonation_enthalpy_ev": 15.849}
{"ion_formed": "C=CCCCCCC([CH2-])=O", "atom": "C", "deprotonation_enthalpy_ev": 15.862}

**C=CCCCCCCO**

{"ion_formed": "C=CCCCCCC[O-]", "atom": "O", "deprotonation_enthalpy_ev": 16.270}

**C=CCCCCS**

{"ion_formed": "C=CCCCC[S-]", "atom": "S", "deprotonation_enthalpy_ev": 15.253}

**C=CCCCO**

{"ion_formed": "C=CCCC[O-]", "atom": "O", "deprotonation_enthalpy_ev": 16.226}

**C=CCCCS**

{"ion_formed": "C=CCCC[S-]", "atom": "S", "deprotonation_enthalpy_ev": 15.281}